**Calculated isomers of C10H12N6O2S (isolated molecules, 298.15 K, from a machine-learned potential, ±0.8 kcal/mol)**

{"isomer": "N[C@H]1NC[C@H]1NS(=O)(=O)c1ccnc2nnccc12", "enthalpy_above_the_lowest_of_these_kcal_per_mol": 24.5}
{"isomer": "NNc1cccc(N)c1NS(=O)(=O)c1ncccn1", "enthalpy_above_the_lowest_of_these_kcal_per_mol": 0.0}